Bond strengths (calculated, gas phase, 298.15 K, ±2 kJ/mol):

N#CCNS(=O)(=O)C[N+](=O)[O-]:

bond: radicals formed; bond dissociation enthalpy (kJ/mol)
- C-C: [C]#N + [CH2]NS(=O)(=O)C[N+](=O)[O-]; 467.0
- N-H: N#CC[N]S(=O)(=O)C[N+](=O)[O-] + hydrogen atom, [H]; 450.0
- C-H: N#CCNS(=O)(=O)[CH][N+](=O)[O-] + hydrogen atom, [H]; 425.4
- C-H: N#C[CH]NS(=O)(=O)C[N+](=O)[O-] + hydrogen atom, [H]; 373.0
- C-N: [CH2]C#N + [NH]S(=O)(=O)C[N+](=O)[O-]; 343.3
- N-S: N#CC[NH] + O=[N+]([O-])C[S](=O)=O; 325.3
- C-S: N#CCN[S](=O)=O + [CH2][N+](=O)[O-]; 286.8
- C-N: [CH2]S(=O)(=O)NCC#N + O=[N+][O-]; 233.4

CC(C)CC(=O)c1cccc(C(C)C)c1:

- C-H: CC(C)CC(=O)c1c[c]cc(C(C)C)c1 + hydrogen atom, [H]; 471.2
- C-H: CC(C)CC(=O)c1cc[c]c(C(C)C)c1 + hydrogen atom, [H]; 469.2
- C-H: CC(C)CC(=O)c1[c]ccc(C(C)C)c1 + hydrogen atom, [H]; 468.2
- C-H: CC(C)CC(=O)c1[c]c(C(C)C)ccc1 + hydrogen atom, [H]; 464.2
- C-H: [CH2]C(C)CC(=O)c1cccc(C(C)C)c1 + hydrogen atom, [H]; 425.8
- C-H: [CH2]C(C)c1cccc(C(=O)CC(C)C)c1 + hydrogen atom, [H]; 425.2
- C-C: CC(C)CC(=O)c1c[c]ccc1 + isopropyl radical, C[CH]C; 422.8
- C-C: CC(C)C[C]=O + CC(C)c1c[c]ccc1; 409.2
- C-H: C[C](C)CC(=O)c1cccc(C(C)C)c1 + hydrogen atom, [H]; 404.7
- C-H: CC(C)[CH]C(=O)c1cccc(C(C)C)c1 + hydrogen atom, [H]; 385.1
- C-C: methyl radical, [CH3] + C[CH]CC(=O)c1cccc(C(C)C)c1; 369.6
- C-H: C[C](C)c1cccc(C(=O)CC(C)C)c1 + hydrogen atom, [H]; 364.4
- C-C: [CH2]C(C)C + CC(C)c1cccc([C]=O)c1; 353.2
- C-C: isopropyl radical, C[CH]C + [CH2]C(=O)c1cccc(C(C)C)c1; 345.9
- C-C: C[CH]c1cccc(C(=O)CC(C)C)c1 + methyl radical, [CH3]; 321.3

CCNC(=O)OCN(C)C:

- N-H: CC[N]C(=O)OCN(C)C + hydrogen atom, [H]; 450.9
- C-H: [CH2]CNC(=O)OCN(C)C + hydrogen atom, [H]; 428.5
- C-N: CC[NH] + CN(C)CO[C]=O; 418.7
- C-O: CCN[C]=O + CN(C)C[O]; 416.4
- C-H: CCNC(=O)O[CH]N(C)C + hydrogen atom, [H]; 405.5
- C-N: ethyl radical, [CH2]C + CN(C)COC([NH])=O; 400.8
- C-H: C[CH]NC(=O)OCN(C)C + hydrogen atom, [H]; 399.6
- C-H: [CH2]N(C)COC(=O)NCC + hydrogen atom, [H]; 391.0
- C-O: CCNC([O])=O + [CH2]N(C)C; 358.8
- C-C: methyl radical, [CH3] + [CH2]NC(=O)OCN(C)C; 354.9
- C-N: [CH2]OC(=O)NCC + C[N]C; 350.6
- C-N: CCNC(=O)OC[N]C + methyl radical, [CH3]; 345.0

C=C(O)CCC(=O)O:

- C-H: [CH]=C(O)CCC(=O)O + hydrogen atom, [H]; 480.4
- C-O: C=[C]CCC(=O)O + hydroxyl radical, [OH]; 465.9
- O-H: C=C(O)CCC([O])=O + hydrogen atom, [H]; 465.0
- C-O: C=C(O)CC[C]=O + hydroxyl radical, [OH]; 462.7
- C-C: C=[C]O + [CH2]CC(=O)O; 432.3
- C-C: [CH2]CC(=C)O + O=[C]O; 397.2
- C-H: C=C(O)C[CH]C(=O)O + hydrogen atom, [H]; 393.5
- C-H: C=C(O)[CH]CC(=O)O + hydrogen atom, [H]; 378.2
- O-H: C=C([O])CCC(=O)O + hydrogen atom, [H]; 355.7
- C-C: [CH2]C(=C)O + [CH2]C(=O)O; 316.2

FC(F)(F)c1ncco1:

- C-H: FC(F)(F)c1nc[c]o1 + hydrogen atom, [H]; 510.8
- C-H: FC(F)(F)c1n[c]co1 + hydrogen atom, [H]; 501.9
- C-F: fluorine atom, [F] + F[C](F)c1ncco1; 494.7
- C-C: F[C](F)F + [c]1ncco1; 464.9

O=S(=O)(CS)NCS:

- N-H: O=S(=O)(CS)[N]CS + hydrogen atom, [H]; 426.8
- C-H: O=S(=O)([CH]S)NCS + hydrogen atom, [H]; 392.7
- C-H: O=S(=O)(CS)N[CH]S + hydrogen atom, [H]; 388.3
- S-H: O=S(=O)(CS)NC[S] + hydrogen atom, [H]; 371.0
- S-H: O=S(=O)(C[S])NCS + hydrogen atom, [H]; 370.6
- C-N: [NH]S(=O)(=O)CS + [CH2]S; 352.0
- C-S: [CH2]S(=O)(=O)NCS + sulfanyl radical, [SH]; 319.6
- N-S: O=[S](=O)CS + [NH]CS; 314.4
- C-S: [CH2]NS(=O)(=O)CS + sulfanyl radical, [SH]; 292.1
- C-S: O=[S](=O)NCS + [CH2]S; 287.9

O=S(=O)(NCO)c1cccc(Cl)c1:

- C-H: O=S(=O)(NCO)c1[c]c(Cl)ccc1 + hydrogen atom, [H]; 486.3
- C-H: O=S(=O)(NCO)c1[c]ccc(Cl)c1 + hydrogen atom, [H]; 482.5
- C-H: O=S(=O)(NCO)c1cc[c]c(Cl)c1 + hydrogen atom, [H]; 480.8
- C-H: O=S(=O)(NCO)c1c[c]cc(Cl)c1 + hydrogen atom, [H]; 474.9
- O-H: [O]CNS(=O)(=O)c1cccc(Cl)c1 + hydrogen atom, [H]; 450.9
- N-H: O=S(=O)([N]CO)c1cccc(Cl)c1 + hydrogen atom, [H]; 440.5
- C-Cl: O=S(=O)(NCO)c1c[c]ccc1 + chlorine atom, [Cl]; 403.3
- C-H: O=S(=O)(N[CH]O)c1cccc(Cl)c1 + hydrogen atom, [H]; 398.0
- C-O: [CH2]NS(=O)(=O)c1cccc(Cl)c1 + hydroxyl radical, [OH]; 397.9
- C-N: [NH]S(=O)(=O)c1cccc(Cl)c1 + [CH2]O; 386.0
- C-S: O=[S](=O)NCO + Clc1c[c]ccc1; 360.2
- N-S: O=[S](=O)c1cccc(Cl)c1 + [NH]CO; 318.2

N#Cc1ccc(C2CSCS2)cc1:

- C-C: [C]#N + [c]1ccc(C2CSCS2)cc1; 560.8
- C-H: N#Cc1[c]cc(C2CSCS2)cc1 + hydrogen atom, [H]; 478.8
- C-H: N#Cc1c[c]c(C2CSCS2)cc1 + hydrogen atom, [H]; 470.5
- C-C: N#Cc1cc[c]cc1 + [CH]1CSCS1; 395.7
- C-H: N#Cc1ccc(C2[CH]SCS2)cc1 + hydrogen atom, [H]; 380.1
- C-H: N#Cc1ccc(C2CS[CH]S2)cc1 + hydrogen atom, [H]; 364.0
- C-H: N#Cc1ccc([C]2CSCS2)cc1 + hydrogen atom, [H]; 336.3